Bonds broken and formed (calculated, isolated molecules, 298.15 K, bond dissociation enthalpies in kJ/mol, machine-learned potential, ±3 kJ/mol)

CC(=O)c1ccc2ccc(C#N)nc2c1 + bromine (BrBr) → CC(=O)Br + N#Cc1ccc2ccc(Br)cc2n1; broken C-C in CC(=O)c1ccc2ccc(C#N)nc2c1 410, Br-Br in bromine (BrBr) 192; formed C-Br in CC(=O)Br 290, C-Br in N#Cc1ccc2ccc(Br)cc2n1 342; ΔH 602 - 632 = -30 kJ/mol